Isomers of C13H13NO2 (computed, isolated molecules, 298.15 K, ±1.1 kJ/mol)

isomer: relative enthalpy (kJ/mol)
O=C(O)C/C=C/C=C/C=C/c1ccncc1: 0.0
O=C(O)C/C=C/C=C\C=C\c1ccncc1: 6.5
O=C(O)C/C=C/C=C/C=C\c1ccncc1: 10.2
O=C(O)C/C=C/C=C\C=C/c1ccncc1: 17.3